Enthalpies of homolysis (computed, isolated molecules, 298.15 K, some bonds left out, from a machine-learned potential, ±0.5 kcal/mol):

**Cc1ccc(C(=O)C(=O)F)cc1**

bond,radicals formed,enthalpy of homolysis (kcal/mol)
C-H,Cc1c[c]c(C(=O)C(=O)F)cc1 + [H],114.7
C-F,Cc1ccc(C(=O)[C]=O)cc1 + [F],114.2
C-H,Cc1[c]cc(C(=O)C(=O)F)cc1 + [H],113.0
C-C,[CH3] + O=C(F)C(=O)c1cc[c]cc1,104.3
C-C,Cc1cc[c]cc1 + O=[C]C(=O)F,100.5
C-H,[CH2]c1ccc(C(=O)C(=O)F)cc1 + [H],88.7
C-C,Cc1ccc([C]=O)cc1 + O=[C]F,80.1

**Cc1ccc(C(=O)C(=O)c2ccco2)cc1**

bond,radicals formed,enthalpy of homolysis (kcal/mol)
C-H,Cc1ccc(C(=O)C(=O)c2[c]cco2)cc1 + [H],120.4
C-H,Cc1ccc(C(=O)C(=O)c2c[c]co2)cc1 + [H],120.2
C-H,Cc1ccc(C(=O)C(=O)c2cc[c]o2)cc1 + [H],119.6
C-H,Cc1c[c]c(C(=O)C(=O)c2ccco2)cc1 + [H],113.8
C-H,Cc1[c]cc(C(=O)C(=O)c2ccco2)cc1 + [H],112.7
C-C,[CH3] + O=C(C(=O)c1ccco1)c1cc[c]cc1,103.9
C-C,Cc1ccc(C(=O)[C]=O)cc1 + [c]1ccco1,103.2
C-C,Cc1cc[c]cc1 + O=[C]C(=O)c1ccco1,97.4
C-H,[CH2]c1ccc(C(=O)C(=O)c2ccco2)cc1 + [H],88.6
C-C,Cc1ccc([C]=O)cc1 + O=[C]c1ccco1,73.3

**Cc1ccc(C(=O)C(N)=O)cc1**

bond,radicals formed,enthalpy of homolysis (kcal/mol)
N-H,Cc1ccc(C(=O)C([NH])=O)cc1 + [H],115.9
C-H,Cc1[c]cc(C(=O)C(N)=O)cc1 + [H],112.6
C-H,Cc1c[c]c(C(=O)C(N)=O)cc1 + [H],112.3
C-C,[CH3] + NC(=O)C(=O)c1cc[c]cc1,103.8
C-C,Cc1cc[c]cc1 + NC(=O)[C]=O,102.3
C-N,Cc1ccc(C(=O)[C]=O)cc1 + [NH2],98.7
C-H,[CH2]c1ccc(C(=O)C(N)=O)cc1 + [H],88.5
C-C,Cc1ccc([C]=O)cc1 + N[C]=O,78.3

**Cc1ccc(C(=O)C=O)cc1**

bond,radicals formed,enthalpy of homolysis (kcal/mol)
C-H,Cc1c[c]c(C(=O)C=O)cc1 + [H],114.4
C-H,Cc1[c]cc(C(=O)C=O)cc1 + [H],112.7
C-C,[CH3] + O=CC(=O)c1cc[c]cc1,103.9
C-C,Cc1cc[c]cc1 + O=[C]C=O,97.2
C-H,[CH2]c1ccc(C(=O)C=O)cc1 + [H],88.6
C-H,Cc1ccc(C(=O)[C]=O)cc1 + [H],86.2
C-C,Cc1ccc([C]=O)cc1 + [CH]=O,71.4

**N#CC(=O)C(=O)Br**

bond,radicals formed,enthalpy of homolysis (kcal/mol)
C-C,[C]#N + O=[C]C(=O)Br,99.4
C-Br,N#CC(=O)[C]=O + [Br],61.4

**N#CC(=O)C(=O)C(=O)O**

bond,radicals formed,enthalpy of homolysis (kcal/mol)
C-O,N#CC(=O)C(=O)[C]=O + [OH],95.2
C-C,[C]#N + O=[C]C(=O)C(=O)O,89.4
C-C,N#CC(=O)[C]=O + O=[C]O,69.8
C-C,N#C[C]=O + O=[C]C(=O)O,67.4

**N#CC(=O)C=O**

bond,radicals formed,enthalpy of homolysis (kcal/mol)
C-C,[C]#N + O=[C]C=O,100.3
C-H,N#CC(=O)[C]=O + [H],86.4
C-C,N#C[C]=O + [CH]=O,71.3

**N#CCC(=O)C(=O)C1CO1**

bond,radicals formed,enthalpy of homolysis (kcal/mol)
C-C,[C]#N + [CH2]C(=O)C(=O)C1CO1,109.4
C-H,N#CCC(=O)C(=O)C1[CH]O1 + [H],104.0
C-H,N#CCC(=O)C(=O)[C]1CO1 + [H],93.8
C-H,N#C[CH]C(=O)C(=O)C1CO1 + [H],89.1
C-C,N#CCC(=O)[C]=O + [CH]1CO1,86.7
C-C,N#CC[C]=O + O=[C]C1CO1,73.9
C-C,[CH2]C#N + O=[C]C(=O)C1CO1,71.3